Calculated conformers (isolated molecules, atoms numbered as in the SMILES, hydrogens last, ±0.4 kJ/mol):

**N/C=C\C(=O)OCCc1ccccc1**

| conformer | shape | relative energy (kJ/mol) |
| --- | --- | --- |
| 1 | H15-N1-C2-C3 180°; C2-C3-C4-O5 0°; C3-C4-O6-C7 179°; C4-O6-C7-C8 -82°; O6-C7-C8-C9 -176°; hydrogen bond N1-H···O5 2.00 Å | 0.00 |
| 2 | H15-N1-C2-C3 -2°; C2-C3-C4-O5 0°; C3-C4-O6-C7 177°; C4-O6-C7-C8 -78°; O6-C7-C8-C9 -57°; hydrogen bond N1-H···O5 1.99 Å | 1.51 |
| 3 | H15-N1-C2-C3 3°; C2-C3-C4-O5 1°; C3-C4-O6-C7 -178°; C4-O6-C7-C8 81°; O6-C7-C8-C9 59°; hydrogen bond N1-H···O5 1.99 Å | 1.55 |
| 4 | H15-N1-C2-C3 -178°; C2-C3-C4-O5 0°; C3-C4-O6-C7 180°; C4-O6-C7-C8 -178°; O6-C7-C8-C9 180°; hydrogen bond N1-H···O5 1.99 Å | 2.05 |
| 5 | H15-N1-C2-C3 -179°; C2-C3-C4-O5 0°; C3-C4-O6-C7 -179°; C4-O6-C7-C8 177°; O6-C7-C8-C9 -66°; hydrogen bond N1-H···O5 1.99 Å | 2.52 |

**CN(c1cnn[nH]1)[C@]12NCOCCC[C@H]1[C@@H]1SCS[C@H]1N2**

| conformer | shape | relative energy (kJ/mol) |
| --- | --- | --- |
| 1 | C1-N2-C3-C4 -48°; C1-N2-C8-N9 -77°; hydrogen bond N7-H···O11 1.95 Å | 0.00 |
| 2 | C1-N2-C3-C4 -2°; C1-N2-C8-N9 153°; hydrogen bond N7-H···N9 2.19 Å | 17.49 |

**CN(c1cnn[nH]1)[C@]12NCOCCC[C@H]1[C@@H]1SCS[C@@H]1N2**

| conformer | shape | relative energy (kJ/mol) |
| --- | --- | --- |
| 1 | C1-N2-C3-C4 5°; C1-N2-C8-N9 150°; hydrogen bond N7-H···N9 2.21 Å | 0.00 |
| 2 | C1-N2-C3-C4 3°; C1-N2-C8-N9 91°; hydrogen bond N7-H···N21 2.15 Å | 8.63 |
| 3 | C1-N2-C3-C4 46°; C1-N2-C8-N9 -57° | 9.18 |
| 4 | C1-N2-C3-C4 -65°; C1-N2-C8-N9 -74°; hydrogen bond N7-H···O11 2.08 Å | 14.00 |